Calculated positions (Å), relaxed molecules. Atoms in the order of the SMILES, hydrogens last

**C[S@](=O)[C@H]1CN1c1ccc([N+](=O)[O-])cc1**

C1: at (-2.349, -1.844, 1.937)
S2: at (-1.384, -1.024, 3.210)
O3: at (-2.328, -0.222, 4.020)
C4: at (-0.576, 0.130, 2.099)
C5: at (0.828, 0.519, 2.378)
N6: at (0.503, -0.424, 1.313)
C7: at (0.644, -0.022, -0.028)
C8: at (-0.425, -0.140, -0.917)
C9: at (-0.261, 0.192, -2.253)
C10: at (0.977, 0.644, -2.682)
N11: at (1.150, 1.008, -4.089)
O12: at (2.246, 1.426, -4.436)
O13: at (0.189, 0.871, -4.832)
C14: at (2.054, 0.767, -1.818)
C15: at (1.884, 0.427, -0.485)
H16: at (-1.671, -2.307, 1.222)
H17: at (-3.001, -1.111, 1.464)
H18: at (-2.945, -2.604, 2.436)
H19: at (-1.249, 0.859, 1.654)
H20: at (1.337, 0.095, 3.232)
H21: at (1.126, 1.517, 2.082)
H22: at (-1.383, -0.492, -0.563)
H23: at (-1.073, 0.110, -2.958)
H24: at (3.001, 1.124, -2.193)
H25: at (2.711, 0.505, 0.206)

Angles: C1–S2–O3 107°, C1–S2–C4 96°, O3–S2–C4 106°, S2–C4–C5 119°, S2–C4–N6 115°, C5–C4–N6 60°, C4–C5–N6 59°, C4–N6–C5 61°, C4–N6–C7 119°, C5–N6–C7 119°, N6–C7–C8 120°, N6–C7–C15 120°, C8–C7–C15 120°, C7–C8–C9 120°, C8–C9–C10 119°, C9–C10–N11 119°, C9–C10–C14 122°, N11–C10–C14 119°, C10–N11–O12 118°, C10–N11–O13 118°, O12–N11–O13 125°, C10–C14–C15 119°, C7–C15–C14 120°

**C[S@](=O)C[C@H](O)[C@H](N)O**

C1: at (-2.454, 1.513, -1.509)
S2: at (-1.437, 1.570, -0.037)
O3: at (-0.445, 2.668, -0.243)
C4: at (-0.540, 0.036, -0.326)
C5: at (0.691, 0.013, 0.567)
O6: at (1.669, 0.927, 0.118)
C7: at (1.351, -1.360, 0.556)
N8: at (0.491, -2.320, 1.182)
O9: at (2.596, -1.286, 1.223)
H10: at (-1.802, 1.492, -2.382)
H11: at (-3.063, 2.413, -1.514)
H12: at (-3.089, 0.630, -1.468)
H13: at (-1.204, -0.796, -0.087)
H14: at (-0.236, 0.002, -1.373)
H15: at (0.403, 0.235, 1.605)
H16: at (1.225, 1.780, -0.012)
H17: at (1.503, -1.665, -0.485)
H18: at (0.480, -2.147, 2.180)
H19: at (0.860, -3.251, 1.050)
H20: at (3.002, -0.453, 0.956)

Angles: C1–S2–O3 107°, C1–S2–C4 97°, O3–S2–C4 106°, S2–C4–C5 109°, C4–C5–O6 111°, C4–C5–C7 111°, O6–C5–C7 106°, C5–C7–N8 110°, C5–C7–O9 109°, N8–C7–O9 111°